# Bonds broken and formed, computed (isolated molecules, 298.15 K, bond dissociation enthalpies in kcal/mol, ±0.5 kcal/mol)

CC(C)C1CCCCO1 + methane (C) -> CC1CCCCO1 + propane (CCC): ΔH 3.6 kcal/mol
  broken: C-C in CC(C)C1CCCCO1 86.0, C-H in methane (C) 104.7
  formed: C-C in CC1CCCCO1 88.7, C-H in propane (CCC) 98.4